# Conformers (calculated, isolated molecules, atoms numbered as in the SMILES, hydrogens last, machine-learned potential, ±0.1 kcal/mol)

## N#Cc1ccc([C@H]2CC[C@H](B(O)O)C2=O)cc1

conformer: shape | energy above the lowest (kcal/mol)
1: C5-C6-C7-C8 178°; C9-C10-B11-O12 28°; C10-B11-O12-H26 179°; C10-B11-O13-H27 4°; hydrogen bond O13-H···O15 2.00 Å | 0.00
2: C5-C6-C7-C8 -69°; C9-C10-B11-O12 28°; C10-B11-O12-H26 179°; C10-B11-O13-H27 4°; hydrogen bond O13-H···O15 2.00 Å | 0.05
3: C5-C6-C7-C8 64°; C9-C10-B11-O12 24°; C10-B11-O12-H26 178°; C10-B11-O13-H27 6°; hydrogen bond O13-H···O15 2.04 Å | 1.52
4: C5-C6-C7-C8 177°; C9-C10-B11-O12 27°; C10-B11-O12-H26 -1°; C10-B11-O13-H27 4°; hydrogen bond O13-H···O15 2.00 Å | 3.10

## N#Cc1ccc([C@H]2CC[C@H](C(F)F)C2=O)cc1

1: C5-C6-C7-C8 0°; C9-C10-C11-F12 63° | 0.00
2: C5-C6-C7-C8 -7°; C9-C10-C11-F12 -51° | 0.88
3: C5-C6-C7-C8 -120°; C9-C10-C11-F12 -50° | 1.76
4: C5-C6-C7-C8 2°; C9-C10-C11-F12 167° | 2.39
5: C5-C6-C7-C8 -74°; C9-C10-C11-F12 -65° | 2.80